Acidities of CC(=S)C(=O)O (computed, gas phase, 298.15 K, from a machine-learned potential, ±0.4 kcal/mol)

| ion formed | atom | deprotonation enthalpy (kcal/mol) |
| --- | --- | --- |
| CC(=S)C(=O)[O-] | O | 333.5 |